Bond strengths, computed (isolated molecules, 298.15 K, ±2 kJ/mol)

**CC(=O)CC(C)CC(=O)O**

bond: radicals formed, bond dissociation enthalpy (kJ/mol)
C-C: [CH3] + CC(C[C]=O)CC(=O)O, 354.3
C-C: C[C]=O + [CH2]C(C)CC(=O)O, 352.5
C-C: [CH2]C(C)=O + C[CH]CC(=O)O, 347.8
C-C: CC(=O)C[CH]CC(=O)O + [CH3], 371.8
C-C: C[CH]CC(C)=O + [CH2]C(=O)O, 356.2
C-C: [CH2]C(C)CC(C)=O + O=[C]O, 391.0
C-O: CC(=O)CC(C)C[C]=O + [OH], 456.8
C-H: [CH2]C(=O)CC(C)CC(=O)O + [H], 405.0
C-H: CC(=O)[CH]C(C)CC(=O)O + [H], 388.6
C-H: C[C](CC(C)=O)CC(=O)O + [H], 403.3
C-H: [CH2]C(CC(C)=O)CC(=O)O + [H], 425.9
C-H: CC(=O)CC(C)[CH]C(=O)O + [H], 394.9
O-H: CC(=O)CC(C)CC([O])=O + [H], 456.1

**CC(=O)CC(C)CC(C)=O**

C-C: [CH3] + CC(=O)CC(C)C[C]=O, 356.5
C-C: C[C]=O + [CH2]C(C)CC(C)=O, 355.9
C-C: [CH2]C(C)=O + C[CH]CC(C)=O, 351.7
C-C: CC(=O)C[CH]CC(C)=O + [CH3], 370.9
C-H: [CH2]C(=O)CC(C)CC(C)=O + [H], 404.3
C-H: CC(=O)[CH]C(C)CC(C)=O + [H], 388.9
C-H: C[C](CC(C)=O)CC(C)=O + [H], 402.7
C-H: [CH2]C(CC(C)=O)CC(C)=O + [H], 428.2

**CC(=O)CC(C)CC(N)=O**

C-C: [CH3] + CC(C[C]=O)CC(N)=O, 358.4
C-C: C[C]=O + [CH2]C(C)CC(N)=O, 358.5
C-C: [CH2]C(C)=O + C[CH]CC(N)=O, 353.4
C-C: CC(=O)C[CH]CC(N)=O + [CH3], 368.0
C-C: C[CH]CC(C)=O + [CH2]C(N)=O, 363.7
C-C: [CH2]C(C)CC(C)=O + N[C]=O, 373.5
C-N: CC(=O)CC(C)C[C]=O + [NH2], 417.5
C-H: [CH2]C(=O)CC(C)CC(N)=O + [H], 401.2
C-H: CC(=O)[CH]C(C)CC(N)=O + [H], 388.8
C-H: C[C](CC(C)=O)CC(N)=O + [H], 401.5
C-H: [CH2]C(CC(C)=O)CC(N)=O + [H], 426.0
C-H: CC(=O)CC(C)[CH]C(N)=O + [H], 399.2
N-H: CC(=O)CC(C)CC([NH])=O + [H], 476.1

**CC(=O)CC(C)CC1CC1**

C-C: [CH3] + CC(C[C]=O)CC1CC1, 353.0
C-C: C[C]=O + [CH2]C(C)CC1CC1, 352.5
C-C: [CH2]C(C)=O + C[CH]CC1CC1, 346.5
C-C: CC(=O)C[CH]CC1CC1 + [CH3], 369.5
C-C: C[CH]CC(C)=O + [CH2]C1CC1, 356.9
C-C: [CH2]C(C)CC(C)=O + [CH]1CC1, 412.1
C-H: [CH2]C(=O)CC(C)CC1CC1 + [H], 404.6
C-H: CC(=O)[CH]C(C)CC1CC1 + [H], 384.8
C-H: C[C](CC(C)=O)CC1CC1 + [H], 404.8
C-H: [CH2]C(CC(C)=O)CC1CC1 + [H], 424.5
C-H: CC(=O)CC(C)[CH]C1CC1 + [H], 406.3
C-H: CC(=O)CC(C)C[C]1CC1 + [H], 442.8
C-H: CC(=O)CC(C)CC1[CH]C1 + [H], 454.8